## Bonds broken and formed, computed (isolated molecules, 298.15 K, bond dissociation enthalpies in kJ/mol, ±2 kJ/mol)

CN(C)C1COC1=O + hydrogen chloride, Cl → O=C1OCC1Cl + dimethylamine, CNC; broken C-N in CN(C)C1COC1=O 331, Cl-H in hydrogen chloride, Cl 431; formed C-Cl in O=C1OCC1Cl 333, N-H in dimethylamine, CNC 393; ΔH 762 - 726 = 36 kJ/mol